Distorted molecules: computed positions (Å) and forces (eV/Å, ±0.009); atoms in the order of the SMILES, hydrogens last

N#CCCOC(=O)OCCO

Energy above the relaxed shape: 0.66 eV

N1: at (-3.24, -2.39, -0.69); force (-5.21, -3.18, 4.78)
C2: at (-2.49, -1.94, -1.35); force (5.53, 3.47, -5.48)
C3: at (-1.51, -1.33, -2.29); force (1.11, 1.04, 2.63)
C4: at (-0.06, -1.67, -1.87); force (-0.21, -2.54, -0.27)
O5: at (0.30, -1.28, -0.56); force (-0.52, 0.47, 0.14)
C6: at (0.50, 0.03, -0.44); force (0.86, 0.97, 0.19)
O7: at (0.53, 0.84, -1.35); force (-0.27, -0.93, 1.17)
O8: at (0.77, 0.28, 0.87); force (-0.03, 0.59, -1.24)
C9: at (1.05, 1.69, 1.14); force (-0.36, -0.87, 1.80)
C10: at (1.18, 1.75, 2.71); force (1.59, -1.15, -2.43)
O11: at (0.01, 1.36, 3.32); force (0.14, 3.50, 1.57)
H12: at (-1.64, -1.64, -3.28); force (-0.45, -0.56, -1.42)
H13: at (-1.58, -0.23, -2.23); force (-0.29, -0.52, -0.14)
H14: at (0.66, -1.26, -2.57); force (0.00, 0.18, -0.29)
H15: at (0.07, -2.81, -1.84); force (-0.20, 1.62, -0.18)
H16: at (1.96, 2.02, 0.63); force (-0.11, -0.06, -0.08)
H17: at (0.17, 2.25, 0.86); force (0.00, 0.28, -0.33)
H18: at (1.46, 2.76, 2.92); force (-0.18, 0.54, 0.60)
H19: at (2.05, 1.09, 2.97); force (-0.63, 0.50, 0.02)
H20: at (-0.20, 0.52, 3.07); force (-0.74, -3.34, -1.03)

O=C(CO)OC(=O)CF

Energy above the relaxed shape: 3.66 eV

O1: at (-1.05, -0.23, -1.14); force (-0.88, -0.51, -0.68)
C2: at (-0.04, 0.29, -0.89); force (2.22, -6.79, 5.24)
C3: at (0.47, 1.50, -1.06); force (5.64, 7.81, -1.56)
O4: at (-0.23, 2.15, -2.01); force (-2.50, 1.78, -2.68)
O5: at (1.07, -0.35, 0.02); force (-4.74, 0.27, -1.35)
C6: at (0.54, -1.57, 0.66); force (-4.78, 8.72, 1.54)
O7: at (1.30, -2.35, 0.60); force (6.42, -9.88, 0.04)
C8: at (-0.72, -1.41, 1.67); force (0.25, -6.85, -3.71)
F9: at (-0.97, -0.20, 1.68); force (-1.16, 7.79, 1.78)
H10: at (1.64, 1.53, -1.52); force (-2.90, -0.66, 1.69)
H11: at (0.50, 2.21, -0.15); force (0.18, -1.79, -0.57)
H12: at (-1.13, 1.79, -2.08); force (0.70, 0.27, 0.10)
H13: at (-0.53, -1.93, 2.65); force (0.03, 0.70, -0.96)
H14: at (-1.64, -1.81, 1.10); force (1.51, -0.86, 1.11)

N[C@@](O)(CCCO)C1CCC1

Energy above the relaxed shape: 0.45 eV

N1: at (-0.16, -0.97, 1.61); force (-0.35, 1.20, 0.60)
C2: at (0.53, -0.16, 0.63); force (0.27, -0.38, -1.24)
O3: at (1.66, 0.45, 1.23); force (0.02, 0.05, 1.21)
C4: at (1.08, -1.08, -0.48); force (-0.75, -0.29, -0.43)
C5: at (0.06, -1.71, -1.49); force (1.67, -0.05, 1.05)
C6: at (-0.87, -2.73, -0.91); force (-0.91, -1.50, 0.10)
O7: at (-1.95, -2.19, -0.12); force (0.08, -0.88, -1.58)
C8: at (-0.43, 0.89, 0.07); force (0.46, -0.32, 1.00)
C9: at (0.22, 1.94, -0.81); force (-0.19, 0.40, -3.12)
C10: at (0.10, 2.96, 0.30); force (0.89, 2.77, -0.77)
C11: at (-0.78, 2.02, 1.07); force (-0.39, 0.06, 1.68)
H12: at (-0.53, -0.35, 2.35); force (0.25, -0.43, -0.51)
H13: at (0.52, -1.56, 2.05); force (0.31, -0.41, 0.25)
H14: at (2.21, 0.89, 0.59); force (-0.06, 0.02, -0.38)
H15: at (1.80, -0.50, -1.07); force (0.00, -0.01, 0.08)
H16: at (1.64, -1.89, 0.01); force (-0.07, 0.19, -0.07)
H17: at (0.67, -2.19, -2.25); force (0.00, -0.17, -0.08)
H18: at (-0.49, -0.95, -1.98); force (-0.72, 0.94, -0.51)
H19: at (-1.36, -3.27, -1.77); force (0.40, 0.40, 0.95)
H20: at (-0.27, -3.50, -0.32); force (-0.71, 0.84, -0.55)
H21: at (-1.54, -1.76, 0.62); force (0.61, 0.45, 1.00)
H22: at (-1.27, 0.38, -0.35); force (-0.68, -0.36, -0.36)
H23: at (1.23, 1.74, -1.28); force (-0.76, 0.06, 0.63)
H24: at (-0.45, 2.19, -1.72); force (0.97, -0.38, 1.40)
H25: at (-0.33, 3.97, 0.00); force (0.33, -1.21, 0.33)
H26: at (1.08, 3.19, 0.76); force (-0.53, -0.31, 0.05)
H27: at (-1.81, 2.33, 1.13); force (-0.11, -0.23, -0.40)
H28: at (-0.45, 1.92, 2.11); force (-0.04, -0.45, -0.32)